Calculated reaction enthalpies from bond strengths (gas phase, 298.15 K, bond dissociation enthalpies in kcal/mol, ±0.6 kcal/mol)

N#Cc1ccccc1F + [H][H] → Fc1ccccc1 + C#N: ΔH -3.7 kcal/mol
  broken: C-C in N#Cc1ccccc1F 133.7, H-H in [H][H] 104.1
  formed: C-H in Fc1ccccc1 115.2, C-H in C#N 126.3

N#Cc1ccccc1N + BrBr → N#Cc1ccccc1Br + NBr: ΔH 20.7 kcal/mol
  broken: C-N in N#Cc1ccccc1N 108.5, Br-Br in BrBr 46.0
  formed: C-Br in N#Cc1ccccc1Br 81.7, N-Br in NBr 52.1

NC(=O)c1ccccc1Br + ClCl → Clc1ccccc1Br + NC(=O)Cl: ΔH -23.8 kcal/mol
  broken: C-C in NC(=O)c1ccccc1Br 98.8, Cl-Cl in ClCl 57.8
  formed: C-Cl in Clc1ccccc1Br 96.0, C-Cl in NC(=O)Cl 84.4

NC(=O)c1ccccc1C(F)(F)F + Cl → NC(=O)c1cccc(Cl)c1C(F)(F)F + [H][H]: ΔH 20.2 kcal/mol
  broken: C-H in NC(=O)c1ccccc1C(F)(F)F 112.8, Cl-H in Cl 103.0
  formed: C-Cl in NC(=O)c1cccc(Cl)c1C(F)(F)F 91.5, H-H in [H][H] 104.1

NC(=O)c1ccccc1C=O + ClCl → Cl + NC(=O)c1cccc(Cl)c1C=O: ΔH -25.7 kcal/mol
  broken: H-C in NC(=O)c1ccccc1C=O 112.6, Cl-Cl in ClCl 57.8
  formed: H-Cl in Cl 103.0, C-Cl in NC(=O)c1cccc(Cl)c1C=O 93.1

NC(=O)c1ccccc1Cc1ccccc1 + [H][H] → Cc1ccccc1 + NC(=O)c1ccccc1: ΔH -7.3 kcal/mol
  broken: C-C in NC(=O)c1ccccc1Cc1ccccc1 88.9, H-H in [H][H] 104.1
  formed: C-H in Cc1ccccc1 89.5, C-H in NC(=O)c1ccccc1 110.8